Bonds broken and formed, calculated (isolated molecules, 298.15 K, bond dissociation enthalpies in kcal/mol, from a machine-learned potential, ±0.5 kcal/mol):

C=CC1CN(O)CCO1 + O → OO + C=CC1CNCCO1
Broken: O-N in C=CC1CN(O)CCO1 62.7, O-H in O 118.6
Formed: O-O in OO 50.1, N-H in C=CC1CNCCO1 94.7
ΔH = 181.3 - 144.8 = 36.5 kcal/mol

C=CN1CCOC(Br)C1 + Cl → C=CN1CCOC(Cl)C1 + Br
Broken: C-Br in C=CN1CCOC(Br)C1 70.1, Cl-H in Cl 103.0
Formed: C-Cl in C=CN1CCOC(Cl)C1 84.2, Br-H in Br 87.2
ΔH = 173.1 - 171.4 = 1.7 kcal/mol